Reaction enthalpies from bond strengths, computed (gas phase, 298.15 K, bond dissociation enthalpies in kJ/mol, ±2 kJ/mol):

CC(CCBr)C(N)=O + N -> CC(CN)C(N)=O + CBr; broken C-C in CC(CCBr)C(N)=O 386, N-H in N 449; formed C-N in CC(CN)C(N)=O 371, C-H in CBr 421; ΔH 835 - 792 = 43 kJ/mol

CC(CCBr)C1CC1 + N -> NCCBr + CCC1CC1; broken C-C in CC(CCBr)C1CC1 356, N-H in N 449; formed C-N in NCCBr 353, C-H in CCC1CC1 406; ΔH 805 - 759 = 46 kJ/mol

CC(CCBr)N(C)C + OO -> CC(O)N(C)C + OCCBr; broken C-C in CC(CCBr)N(C)C 332, O-O in OO 210; formed C-O in CC(O)N(C)C 387, C-O in OCCBr 389; ΔH 542 - 776 = -234 kJ/mol

CC(CCC#N)N=[N+]=[N-] + OO -> CC(CCO)N=[N+]=[N-] + N#CO; broken C-C in CC(CCC#N)N=[N+]=[N-] 509, O-O in OO 210; formed C-O in CC(CCO)N=[N+]=[N-] 398, C-O in N#CO 492; ΔH 719 - 890 = -171 kJ/mol

CC(CCC=O)C1CC1 + O -> O=CCCO + CCC1CC1; broken C-C in CC(CCC=O)C1CC1 362, O-H in O 496; formed C-O in O=CCCO 400, C-H in CCC1CC1 406; ΔH 858 - 806 = 52 kJ/mol

CC(CCCN)C(N)=O + CCl -> CC(=O)C(C)CCCN + NCl; broken C-N in CC(CCCN)C(N)=O 415, C-Cl in CCl 350; formed C-C in CC(=O)C(C)CCCN 355, N-Cl in NCl 256; ΔH 765 - 611 = 154 kJ/mol